## Enthalpies of isomers of C10H19OP (computed, gas phase, 298.15 K, ±0.9 kJ/mol)

isomer,relative enthalpy (kJ/mol)
C=C[C@H](O/C=C/P(C)C)C(C)C,0
C=C[C@H](O/C=C\P(C)C)C(C)C,6